**Bonds broken and formed, calculated (isolated molecules, 298.15 K, bond dissociation enthalpies in kJ/mol, ±2 kJ/mol)**

Cc1cccnc1CC#N + hydrogen ([H][H]) -> 2-cyanomethylpyridine (N#CCc1ccccn1) + methane (C)
Broken: C-C in Cc1cccnc1CC#N 436.3, H-H in hydrogen ([H][H]) 435.4
Formed: C-H in 2-cyanomethylpyridine (N#CCc1ccccn1) 477.3, C-H in methane (C) 438.0
ΔH = 871.7 - 915.3 = -43.6 kJ/mol